Computed electron affinities of radicals (gas phase, 298.15 K, ±2 kJ/mol)

radical                  anion                     electron affinity (kJ/mol)
O=C([CH]S)Nc1cccc(CO)c1  O=C([CH-]S)Nc1cccc(CO)c1  211.2
O=C([CH]S)Nc1cccc(S)c1   O=C([CH-]S)Nc1cccc(S)c1   213.1
O=C([CH]S)Nc1cccc(Cl)c1  O=C([CH-]S)Nc1cccc(Cl)c1  226.2
[O]Cc1cccc(NC(=O)CS)c1   O=C(CS)Nc1cccc(C[O-])c1   226.9
O=C(CS)Nc1cccc([S])c1    O=C(CS)Nc1cccc([S-])c1    254.9
O=C(C[S])Nc1cccc(CO)c1   O=C(C[S-])Nc1cccc(CO)c1   284.9
O=C(C[S])Nc1cccc(S)c1    O=C(C[S-])Nc1cccc(S)c1    286.5
O=C(C[S])Nc1cccc(Cl)c1   O=C(C[S-])Nc1cccc(Cl)c1   290.2
O=C(CS)[N]c1cccc(S)c1    O=C(CS)[N-]c1cccc(S)c1    308.3
O=C(CS)[N]c1cccc(CO)c1   O=C(CS)[N-]c1cccc(CO)c1   310.2
O=C(CS)[N]c1cccc(Cl)c1   O=C(CS)[N-]c1cccc(Cl)c1   314.0